Bond strengths (computed, gas phase, 298.15 K, some bonds left out, machine-learned potential, ±2 kJ/mol)

**SCNCCl**

| bond | radicals formed | bond dissociation enthalpy (kJ/mol) |
| --- | --- | --- |
| C-S | [SH] (sulfanyl radical) + [CH2]NCCl | 288.7 |
| C-Cl | [CH2]NCS + [Cl] (chlorine atom) | 335.5 |
| C-N | [CH2]S + [NH]CCl | 337.7 |
| C-N | [NH]CS + [CH2]Cl | 357.8 |
| S-H | [S]CNCCl + [H] (hydrogen atom) | 365.6 |
| C-H | S[CH]NCCl + [H] (hydrogen atom) | 380.6 |
| C-H | SCN[CH]Cl + [H] (hydrogen atom) | 404.6 |
| N-H | SC[N]CCl + [H] (hydrogen atom) | 413.3 |

**SCNCS**

| bond | radicals formed | bond dissociation enthalpy (kJ/mol) |
| --- | --- | --- |
| C-S | [SH] (sulfanyl radical) + [CH2]NCS | 283.3 |
| C-N | [CH2]S + [NH]CS | 326.2 |
| S-H | [S]CNCS + [H] (hydrogen atom) | 364.0 |
| C-H | S[CH]NCS + [H] (hydrogen atom) | 374.0 |
| N-H | SC[N]CS + [H] (hydrogen atom) | 399.1 |

**C#CCCNOC(C)=O**

| bond | radicals formed | bond dissociation enthalpy (kJ/mol) |
| --- | --- | --- |
| N-O | C#CCC[NH] + CC([O])=O | 236.7 |
| C-O | C#CCCN[O] + C[C]=O (acetyl radical) | 288.2 |
| C-C | C#C[CH2] + [CH2]NOC(C)=O | 313.9 |
| C-N | C#CC[CH2] + CC(=O)O[NH] | 318.6 |
| N-H | C#CCC[N]OC(C)=O + [H] (hydrogen atom) | 368.2 |
| C-H | C#C[CH]CNOC(C)=O + [H] (hydrogen atom) | 375.9 |
| C-C | C#CCCNO[C]=O + [CH3] (methyl radical) | 394.7 |
| C-H | C#CC[CH]NOC(C)=O + [H] (hydrogen atom) | 402.5 |
| C-H | C#CCCNOC([CH2])=O + [H] (hydrogen atom) | 412.7 |
| C-C | [C]#C + [CH2]CNOC(C)=O | 525.4 |
| C-H | [C]#CCCNOC(C)=O + [H] (hydrogen atom) | 558.0 |

**C=C(C)CNOC(C)=O**

| bond | radicals formed | bond dissociation enthalpy (kJ/mol) |
| --- | --- | --- |
| N-O | C=C(C)C[NH] + CC([O])=O | 241.5 |
| C-N | [CH2]C(=C)C + CC(=O)O[NH] | 262.0 |
| C-O | C=C(C)CN[O] + C[C]=O (acetyl radical) | 290.8 |
| C-H | C=C(C)[CH]NOC(C)=O + [H] (hydrogen atom) | 357.5 |
| N-H | C=C(C)C[N]OC(C)=O + [H] (hydrogen atom) | 374.2 |
| C-H | [CH2]C(=C)CNOC(C)=O + [H] (hydrogen atom) | 376.1 |
| C-C | C=C(C)CNO[C]=O + [CH3] (methyl radical) | 395.0 |
| C-C | C=[C]C + [CH2]NOC(C)=O | 398.5 |
| C-H | [CH2]C(=O)ONCC(=C)C + [H] (hydrogen atom) | 413.2 |
| C-C | C=[C]CNOC(C)=O + [CH3] (methyl radical) | 420.9 |
| C-H | [CH]=C(C)CNOC(C)=O + [H] (hydrogen atom) | 469.2 |

**C=CCCNOC(C)=O**

| bond | radicals formed | bond dissociation enthalpy (kJ/mol) |
| --- | --- | --- |
| N-O | C=CCC[NH] + CC([O])=O | 238.7 |
| C-O | C=CCCN[O] + C[C]=O (acetyl radical) | 289.4 |
| C-C | [CH2]C=C (allyl radical) + [CH2]NOC(C)=O | 299.3 |
| C-N | [CH2]CC=C + CC(=O)O[NH] | 317.3 |
| C-H | C=C[CH]CNOC(C)=O + [H] (hydrogen atom) | 357.9 |
| N-H | C=CCC[N]OC(C)=O + [H] (hydrogen atom) | 367.4 |
| C-C | C=CCCNO[C]=O + [CH3] (methyl radical) | 391.4 |
| C-H | C=CC[CH]NOC(C)=O + [H] (hydrogen atom) | 398.9 |
| C-H | [CH2]C(=O)ONCCC=C + [H] (hydrogen atom) | 413.9 |
| C-C | [CH]=C (vinyl radical) + [CH2]CNOC(C)=O | 423.1 |
| C-H | C=[C]CCNOC(C)=O + [H] (hydrogen atom) | 453.2 |
| C-H | [CH]=CCCNOC(C)=O + [H] (hydrogen atom) | 466.1 |

**C=CCNOC(C)=O**

| bond | radicals formed | bond dissociation enthalpy (kJ/mol) |
| --- | --- | --- |
| N-O | C=CC[NH] + CC([O])=O | 240.5 |
| C-N | [CH2]C=C (allyl radical) + CC(=O)O[NH] | 254.1 |
| C-O | C=CCN[O] + C[C]=O (acetyl radical) | 291.9 |
| C-H | C=C[CH]NOC(C)=O + [H] (hydrogen atom) | 347.8 |
| N-H | C=CC[N]OC(C)=O + [H] (hydrogen atom) | 374.0 |
| C-C | C=CCNO[C]=O + [CH3] (methyl radical) | 396.4 |
| C-C | [CH]=C (vinyl radical) + [CH2]NOC(C)=O | 404.9 |
| C-H | [CH2]C(=O)ONCC=C + [H] (hydrogen atom) | 413.0 |
| C-H | C=[C]CNOC(C)=O + [H] (hydrogen atom) | 454.8 |
| C-H | [CH]=CCNOC(C)=O + [H] (hydrogen atom) | 466.7 |

**CC#CCNOC(C)=O**

| bond | radicals formed | bond dissociation enthalpy (kJ/mol) |
| --- | --- | --- |
| N-O | CC#CC[NH] + CC([O])=O | 241.3 |
| C-N | [CH2]C#CC + CC(=O)O[NH] | 262.4 |
| C-O | CC#CCN[O] + C[C]=O (acetyl radical) | 291.4 |
| N-H | CC#CC[N]OC(C)=O + [H] (hydrogen atom) | 374.2 |
| C-H | [CH2]C#CCNOC(C)=O + [H] (hydrogen atom) | 381.8 |
| C-C | CC#CCNO[C]=O + [CH3] (methyl radical) | 395.6 |
| C-H | [CH2]C(=O)ONCC#CC + [H] (hydrogen atom) | 412.9 |
| C-C | [C]#CC + [CH2]NOC(C)=O | 499.5 |
| C-C | [CH3] (methyl radical) + [C]#CCNOC(C)=O | 526.7 |

**CC(=O)ONCB(O)O**

| bond | radicals formed | bond dissociation enthalpy (kJ/mol) |
| --- | --- | --- |
| N-O | CC([O])=O + [NH]CB(O)O | 236.0 |
| C-O | C[C]=O (acetyl radical) + [O]NCB(O)O | 277.2 |
| C-N | CC(=O)O[NH] + [CH2]B(O)O | 299.7 |
| N-H | CC(=O)O[N]CB(O)O + [H] (hydrogen atom) | 363.0 |
| C-H | CC(=O)ON[CH]B(O)O + [H] (hydrogen atom) | 371.7 |
| C-C | [CH3] (methyl radical) + O=[C]ONCB(O)O | 402.2 |
| C-H | [CH2]C(=O)ONCB(O)O + [H] (hydrogen atom) | 412.9 |
| C-B | [CH2]NOC(C)=O + O[B]O | 420.5 |
| O-H | CC(=O)ONCB([O])O + [H] (hydrogen atom) | 501.0 |
| B-O | CC(=O)ONC[B]O + [OH] (hydroxyl radical) | 642.8 |